Conformers of C/C=C\[C@]1([C@H](C)CC2(C)CCCCC2)NCC[C@H]1Br, calculated (gas phase, atoms numbered as in the SMILES, hydrogens last, ±0.4 kJ/mol)

conformer: shape, relative energy (kJ/mol)
1: C2-C3-C4-C5 -89°; C3-C4-C5-C6 72°; C4-C5-C7-C8 -167°; C5-C7-C8-C9 40°; C7 on C8 equatorial; C9 on C8 axial, 0.0
2: C2-C3-C4-C5 103°; C3-C4-C5-C6 59°; C4-C5-C7-C8 -171°; C5-C7-C8-C9 43°; C7 on C8 equatorial; C9 on C8 axial, 7.4
3: C2-C3-C4-C5 134°; C3-C4-C5-C6 62°; C4-C5-C7-C8 -159°; C5-C7-C8-C9 -70°; C7 on C8 equatorial; C9 on C8 axial, 9.6
4: C2-C3-C4-C5 99°; C3-C4-C5-C6 63°; C4-C5-C7-C8 -170°; C5-C7-C8-C9 46°, 13.1
5: C2-C3-C4-C5 90°; C3-C4-C5-C6 37°; C4-C5-C7-C8 -166°; C5-C7-C8-C9 -76°; C7 on C8 equatorial; C9 on C8 axial, 13.1